## Isomers, computed (isolated molecules, 298.15 K, ±0.3 kcal/mol)

### C14H22N2OS

{"isomer": "c1nsnc1COC[C@@H]1CCC[C@@H]2CCCC[C@H]21", "enthalpy_above_the_lowest_of_these_kcal_per_mol": 0.0}
{"isomer": "c1nsnc1COC[C@@H]1CCC[C@H]2CCCC[C@@H]21", "enthalpy_above_the_lowest_of_these_kcal_per_mol": 2.4}
{"isomer": "c1nsnc1COC[C@@H]1CCC[C@H]2CCCC[C@H]21", "enthalpy_above_the_lowest_of_these_kcal_per_mol": 4.1}
{"isomer": "c1nsnc1COC[C@@H]1CCC[C@@H]2CCCC[C@@H]21", "enthalpy_above_the_lowest_of_these_kcal_per_mol": 8.3}

### C14H27N3

{"isomer": "C=CN[C@@H]1C[C@@H](N)CC[C@@H]2CCN[C@H](CC)[C@H]21", "enthalpy_above_the_lowest_of_these_kcal_per_mol": 0.0}
{"isomer": "C=CN[C@@H]1C[C@@H](N)CC[C@H]2CCN[C@@H](CC)[C@@H]21", "enthalpy_above_the_lowest_of_these_kcal_per_mol": 1.1}
{"isomer": "C=CN[C@@H]1C[C@@H](N)CC[C@H]2CCN[C@H](CC)[C@@H]21", "enthalpy_above_the_lowest_of_these_kcal_per_mol": 1.9}
{"isomer": "C=CN[C@@H]1C[C@H](N)CC[C@@H]2CCN[C@@H](CC)[C@@H]21", "enthalpy_above_the_lowest_of_these_kcal_per_mol": 4.2}